Table of single atoms of H, O and S, H6S8O7, calculated

Start (Å):
S -2.93 -1.98 0.05
O -1.55 -1.92 0.02
S 1.29 -1.94 -0.07
O 2.43 -1.83 0.04
H 2.91 -0.81 -0.05
S 2.95 0.56 -0.10
O 2.87 1.80 0.06
H 1.50 1.92 0.07
S 0.16 1.88 0.08
O -1.22 1.85 -0.02
H -2.53 2.01 0.02
S -2.85 0.84 -0.08
O -2.83 -0.60 -0.14
H -2.82 -1.98 -1.38
S -2.92 -1.87 -2.89
O -2.80 1.79 -1.42
H -2.88 1.97 -2.85
S 2.95 -1.97 -1.36
O 2.83 -1.85 -2.91
H 2.70 1.96 -1.28
S 2.88 2.01 -2.82

Relaxed: H2S4O3, H2S2O, H2SO and SO2
Energy released: 51.6 eV, ±2%

Heated to 2200 K, 1.5 ps at each temperature: HS2O2, H2S2O, HS2O, H2SO and SO2